# Calculated bond strengths (isolated molecules, 298.15 K, some bonds left out, from a machine-learned potential, ±2 kJ/mol)

## O=[N+]([O-])c1ccc(C=CC=CCF)cc1

{"bond": "C-C", "radicals_formed": "O=[N+]([O-])c1cc[c]cc1 + [CH]=CC=CCF", "bond_dissociation_enthalpy_kj_per_mol": 497.9}
{"bond": "C-C", "radicals_formed": "[CH]=Cc1ccc([N+](=O)[O-])cc1 + [CH]=CCF", "bond_dissociation_enthalpy_kj_per_mol": 493.7}
{"bond": "C-H", "radicals_formed": "O=[N+]([O-])c1[c]cc(C=CC=CCF)cc1 + [H]", "bond_dissociation_enthalpy_kj_per_mol": 482.8}
{"bond": "C-H", "radicals_formed": "O=[N+]([O-])c1c[c]c(C=CC=CCF)cc1 + [H]", "bond_dissociation_enthalpy_kj_per_mol": 471.1}
{"bond": "C-H", "radicals_formed": "O=[N+]([O-])c1ccc(C=CC=[C]CF)cc1 + [H]", "bond_dissociation_enthalpy_kj_per_mol": 464.5}
{"bond": "C-H", "radicals_formed": "O=[N+]([O-])c1ccc([C]=CC=CCF)cc1 + [H]", "bond_dissociation_enthalpy_kj_per_mol": 437.5}
{"bond": "C-C", "radicals_formed": "[CH]=CC=Cc1ccc([N+](=O)[O-])cc1 + [CH2]F", "bond_dissociation_enthalpy_kj_per_mol": 431.6}
{"bond": "C-H", "radicals_formed": "O=[N+]([O-])c1ccc(C=[C]C=CCF)cc1 + [H]", "bond_dissociation_enthalpy_kj_per_mol": 429.0}
{"bond": "C-H", "radicals_formed": "O=[N+]([O-])c1ccc(C=C[C]=CCF)cc1 + [H]", "bond_dissociation_enthalpy_kj_per_mol": 411.5}
{"bond": "C-F", "radicals_formed": "[CH2]C=CC=Cc1ccc([N+](=O)[O-])cc1 + [F]", "bond_dissociation_enthalpy_kj_per_mol": 372.1}
{"bond": "C-H", "radicals_formed": "O=[N+]([O-])c1ccc(C=CC=C[CH]F)cc1 + [H]", "bond_dissociation_enthalpy_kj_per_mol": 319.5}

## OCC=CC=COC(F)(F)F

{"bond": "C-F", "radicals_formed": "OCC=CC=CO[C](F)F + [F]", "bond_dissociation_enthalpy_kj_per_mol": 534.9}
{"bond": "C-C", "radicals_formed": "[CH]=CCO + [CH]=COC(F)(F)F", "bond_dissociation_enthalpy_kj_per_mol": 502.2}
{"bond": "C-H", "radicals_formed": "OCC=CC=[C]OC(F)(F)F + [H]", "bond_dissociation_enthalpy_kj_per_mol": 473.6}
{"bond": "C-H", "radicals_formed": "OC[C]=CC=COC(F)(F)F + [H]", "bond_dissociation_enthalpy_kj_per_mol": 461.8}
{"bond": "C-O", "radicals_formed": "[CH]=CC=CCO + [O]C(F)(F)F", "bond_dissociation_enthalpy_kj_per_mol": 461.5}
{"bond": "C-H", "radicals_formed": "OCC=C[C]=COC(F)(F)F + [H]", "bond_dissociation_enthalpy_kj_per_mol": 443.6}
{"bond": "O-H", "radicals_formed": "[O]CC=CC=COC(F)(F)F + [H]", "bond_dissociation_enthalpy_kj_per_mol": 443.0}
{"bond": "C-H", "radicals_formed": "OCC=[C]C=COC(F)(F)F + [H]", "bond_dissociation_enthalpy_kj_per_mol": 428.1}
{"bond": "C-C", "radicals_formed": "[CH2]O + [CH]=CC=COC(F)(F)F", "bond_dissociation_enthalpy_kj_per_mol": 413.0}
{"bond": "C-H", "radicals_formed": "O[CH]C=CC=COC(F)(F)F + [H]", "bond_dissociation_enthalpy_kj_per_mol": 317.1}
{"bond": "C-O", "radicals_formed": "[OH] + [CH2]C=CC=COC(F)(F)F", "bond_dissociation_enthalpy_kj_per_mol": 307.6}
{"bond": "C-O", "radicals_formed": "[O]C=CC=CCO + F[C](F)F", "bond_dissociation_enthalpy_kj_per_mol": 296.9}